Electron affinities of radicals, computed (isolated molecules, 298.15 K, from a machine-learned potential, ±3 kJ/mol)

{"radical": "[CH2]C(=O)OCC(C)CCc1ccccc1", "anion": "[CH2-]C(=O)OCC(C)CCc1ccccc1", "electron_affinity_kj_per_mol": 198}